Distorted molecules: calculated positions (Å), displacements from the relaxed shape (Å), forces (kcal/mol/Å, ±0.2) and work on the way back, half of force times distance (kcal/mol); atoms in the order of the SMILES, hydrogens last

## C#C[C@@H]1CCC1=O

{"atoms": ["C", "C", "C", "C", "C", "C", "O", "H", "H", "H", "H", "H", "H"],
 "positions": [[0.412, 1.924, -2.165], [0.002, 0.984, -1.42], [-0.309, -0.153, -0.505], [-0.807, 0.123, 0.884], [0.176, -1.007, 1.42], [0.907, -0.985, -0.129], [1.976, -1.305, -0.425], [0.548, 2.882, -2.601], [-0.962, -0.739, -1.08], [-0.503, 1.091, 1.207], [-1.775, -0.094, 1.12], [-0.314, -1.993, 1.471], [0.857, -0.888, 2.236]],
 "displacements": [[0.115, -0.06, -0.081], [0.002, -0.04, -0.001], [0.002, -0.036, 0.08], [-0.04, 0.02, -0.005], [-0.015, 0.012, 0.053], [0.046, -0.04, -0.126], [0.059, -0.017, 0.013], [-0.011, 0.057, 0.076], [0.027, 0.064, 0.017], [-0.041, 0.009, -0.041], [0.05, -0.047, 0.042], [-0.008, -0.015, -0.031], [0.022, -0.067, 0.017]],
 "forces": [[-43.7, -81.4, 75.6], [34.6, 77.4, -51.0], [17.5, 48.7, -78.5], [88.5, -27.9, 12.6], [5.1, -20.8, -54.4], [-81.0, 22.4, 131.8], [54.9, -14.6, -46.2], [4.4, -0.8, -7.0], [-25.9, -29.8, -12.8], [1.8, 15.6, 7.6], [-59.5, -6.9, 4.4], [-0.8, 9.8, 5.9], [3.9, 8.3, 12.0]],
 "work": [[3.1], [1.5], [4.0], [2.1], [1.6], [10.6], [-1.4], [0.3], [1.4], [0.1], [1.2], [0.2], [0.1]]}

Sum of the work: 24.9 kcal/mol. Energy above the relaxed shape: 26.7 kcal/mol

## COC[C@@H]1C[C@@H]1CCO

{"atoms": ["C", "O", "C", "C", "C", "C", "C", "C", "O", "H", "H", "H", "H", "H", "H", "H", "H", "H", "H", "H", "H", "H", "H"],
 "positions": [[-1.241, 0.769, -2.293], [-0.217, -0.137, -1.858], [0.885, 0.545, -1.209], [0.52, 1.147, 0.142], [1.594, 1.141, 1.208], [0.316, 0.308, 1.369], [0.409, -1.192, 1.321], [-0.926, -1.858, 1.22], [-1.752, -1.344, 0.146], [-0.831, 1.557, -2.863], [-1.761, 1.181, -1.431], [-1.985, 0.171, -2.86], [1.655, -0.168, -1.072], [1.234, 1.362, -1.888], [-0.105, 2.07, 0.07], [1.698, 1.992, 1.837], [2.472, 0.637, 0.983], [-0.437, 0.682, 2.051], [0.907, -1.583, 2.21], [1.011, -1.497, 0.472], [-1.523, -1.615, 2.164], [-0.845, -2.956, 1.159], [-1.171, -1.177, -0.568]],
 "displacements": [[-0.013, 0.009, -0.013], [-0.015, -0.016, 0.001], [0.013, -0.011, 0.01], [0.0, -0.015, 0.031], [0.026, -0.003, 0.014], [-0.014, 0.001, 0.031], [0.005, 0.006, 0.023], [0.042, -0.005, 0.001], [0.003, 0.041, 0.002], [-0.015, -0.001, 0.04], [-0.011, -0.017, -0.003], [-0.053, -0.003, 0.002], [-0.001, 0.02, 0.032], [-0.016, 0.026, 0.001], [-0.013, 0.019, 0.005], [0.016, -0.028, 0.022], [-0.017, 0.013, 0.013], [-0.028, -0.006, 0.019], [0.006, -0.018, 0.01], [-0.004, 0.032, 0.016], [0.005, 0.021, 0.034], [-0.001, -0.016, -0.003], [-0.005, -0.017, 0.022]],
 "forces": [[-16.2, -37.5, 20.1], [10.5, 11.0, 0.6], [-34.7, 27.7, -4.8], [-9.1, 21.7, -13.3], [-53.3, 5.5, 5.1], [15.4, 2.8, -4.9], [6.3, -0.3, -3.2], [-52.4, 8.7, 20.2], [-5.0, -19.2, 45.1], [10.6, 18.6, -19.6], [-1.2, 2.5, 2.5], [15.6, 10.2, 4.7], [16.0, -17.6, -3.3], [-1.9, -13.3, 10.3], [14.3, -20.9, 3.6], [2.2, 11.7, 5.6], [32.2, -21.0, -7.4], [2.7, 2.0, 1.5], [1.4, 1.4, 1.4], [6.5, -1.6, -3.9], [17.3, -10.3, -26.1], [1.7, 8.4, -1.5], [21.1, 9.3, -32.8]],
 "work": [[0.2], [0.2], [0.4], [0.4], [0.7], [0.2], [0.0], [1.1], [0.4], [0.5], [0.0], [0.4], [0.2], [0.2], [0.3], [0.1], [0.5], [0.0], [0.0], [0.1], [0.5], [0.1], [0.5]]}

Sum of the work: 6.8 kcal/mol. Energy above the relaxed shape: 6.8 kcal/mol